## Computed isomers of C15H13N5O (isolated molecules, 298.15 K, machine-learned potential, ±4 kJ/mol)

{"isomer": "O/N=C/c1ccnnc1CCc1cccc2nnccc12", "delta_h_relative_to_the_lowest_isomer_listed_kj_per_mol": 459}
{"isomer": "C(=C\\c1ccnnc1OCc1ncc[nH]1)/c1cccnc1", "delta_h_relative_to_the_lowest_isomer_listed_kj_per_mol": 291}
{"isomer": "NCc1cccc(C(=O)Nc2cccc3nnccc23)n1", "delta_h_relative_to_the_lowest_isomer_listed_kj_per_mol": 167}
{"isomer": "Nc1cccnc1NC(=O)Nc1cccc2cccnc12", "delta_h_relative_to_the_lowest_isomer_listed_kj_per_mol": 0}